Calculated electron affinities of radicals (isolated molecules, 298.15 K, machine-learned potential, ±0.6 kcal/mol)

| radical | anion | electron affinity (kcal/mol) |
| --- | --- | --- |
| [NH]Cc1cccc(NC(=O)CCO)c1 | [NH-]Cc1cccc(NC(=O)CCO)c1 | 30.8 |
| NCc1cccc([N]C(=O)CCO)c1 | NCc1cccc([N-]C(=O)CCO)c1 | 70.7 |
| NCc1cccc(NC(=O)[CH]CO)c1 | NCc1cccc(NC(=O)[CH-]CO)c1 | 50.6 |
| CCc1cccc(C=CC[N]C(C)=O)c1 | CCc1cccc(C=CC[N-]C(C)=O)c1 | 66.6 |
| [CH2]C(=O)NCC=Cc1cccc(CC)c1 | [CH2-]C(=O)NCC=Cc1cccc(CC)c1 | 40.4 |
| [CH2]C(=O)NC(=N)Cc1cccs1 | [CH2-]C(=O)NC(=N)Cc1cccs1 | 50.9 |
| CC(=O)[N]C(=N)Cc1cccs1 | CC(=O)[N-]C(=N)Cc1cccs1 | 75.5 |